# Computed conformers (gas phase, atoms numbered as in the SMILES, hydrogens last, from a machine-learned potential, ±0.4 kJ/mol)

## CP(C)[C@@H]1CCC=C[C@@H]1c1ccc([N+](=O)[O-])cc1

conformer: shape | energy above the lowest (kJ/mol)
1: C1-P2-C4-C5 34°; C8-C9-C10-C11 142°; C12-C13-N14-O15 -1° | 0.0
2: C1-P2-C4-C5 -49°; C8-C9-C10-C11 149°; C12-C13-N14-O15 178° | 4.4
3: C1-P2-C4-C5 -66°; C8-C9-C10-C11 138°; C12-C13-N14-O15 0° | 5.5

## CP(C)[C@@H]1CCC=C[C@H]1c1ccc([N+](=O)[O-])cc1

1: C1-P2-C4-C5 -149°; C8-C9-C10-C11 -126°; C12-C13-N14-O15 1° | 0.0
2: C1-P2-C4-C5 -161°; C8-C9-C10-C11 -153°; C12-C13-N14-O15 1° | 1.5
3: C1-P2-C4-C5 39°; C8-C9-C10-C11 54°; C12-C13-N14-O15 2° | 3.7
4: C1-P2-C4-C5 96°; C8-C9-C10-C11 31°; C12-C13-N14-O15 -178° | 4.7

## CP(C)CNC(=O)CC(N)=O

1: C1-P2-C4-N5 53°; P2-C4-N5-C6 98°; C4-N5-C6-O7 7°; N5-C6-C8-C9 46°; C6-C8-C9-N10 125°; hydrogen bond N5-H···O11 2.01 Å | 0.0
2: C1-P2-C4-N5 52°; P2-C4-N5-C6 100°; C4-N5-C6-O7 2°; N5-C6-C8-C9 -29°; C6-C8-C9-N10 -132°; hydrogen bond N5-H···O11 1.95 Å | 2.1
3: C1-P2-C4-N5 74°; P2-C4-N5-C6 -105°; C4-N5-C6-O7 -2°; N5-C6-C8-C9 125°; C6-C8-C9-N10 43°; hydrogen bond N10-H···O7 2.01 Å | 3.6

## CC(=O)O[C@@H]1CCC[C@H](C(=O)O)N1

1: C1-C2-O4-C5 178°; C2-O4-C5-C6 -169°; C8-C9-C10-O11 81°; C9-C10-O12-H25 -4°; O4 on C5 equatorial; C10 on C9 equatorial; hydrogen bond O12-H···N13 1.98 Å; hydrogen bond N13-H···O3 2.23 Å | 0.0
2: C1-C2-O4-C5 -179°; C2-O4-C5-C6 -84°; C8-C9-C10-O11 -92°; C9-C10-O12-H25 -176°; O4 on C5 equatorial; C10 on C9 equatorial | 8.7
3: C1-C2-O4-C5 179°; C2-O4-C5-C6 -85°; C8-C9-C10-O11 28°; C9-C10-O12-H25 4°; O4 on C5 equatorial; C10 on C9 equatorial; hydrogen bond O12-H···N13 1.99 Å | 9.2
4: C1-C2-O4-C5 -179°; C2-O4-C5-C6 -82°; C8-C9-C10-O11 17°; C9-C10-O12-H25 -179°; O4 on C5 equatorial; C10 on C9 equatorial | 9.5
5: C1-C2-O4-C5 -178°; C2-O4-C5-C6 69°; C8-C9-C10-O11 30°; C9-C10-O12-H25 4°; O4 on C5 equatorial; C10 on C9 equatorial; hydrogen bond O12-H···N13 1.98 Å; hydrogen bond N13-H···O3 2.15 Å | 10.2

## CN(C)[C@@H]1CC[C@H]1O

1: C1-N2-C4-C5 170°; C6-C7-O8-H21 51° | 0.0
2: C1-N2-C4-C5 -66°; C6-C7-O8-H21 -77° | 1.9
3: C1-N2-C4-C5 43°; C6-C7-O8-H21 172° | 8.0
4: C1-N2-C4-C5 52°; C6-C7-O8-H21 59° | 11.1
5: C1-N2-C4-C5 170°; C6-C7-O8-H21 165° | 16.2

## CC(C)CO[SiH2]F

1: C1-C2-C4-O5 61°; C2-C4-O5-Si6 156°; C4-O5-Si6-F7 71° | 0.0
2: C1-C2-C4-O5 -62°; C2-C4-O5-Si6 164°; C4-O5-Si6-F7 69° | 0.9
3: C1-C2-C4-O5 -177°; C2-C4-O5-Si6 180°; C4-O5-Si6-F7 -178° | 7.6
4: C1-C2-C4-O5 62°; C2-C4-O5-Si6 179°; C4-O5-Si6-F7 180° | 8.4